Proton affinities of COCNC(=O)c1cccc(C(C)=O)c1, calculated (gas phase, 298.15 K, machine-learned potential, ±0.6 kcal/mol):

ion formed,atom,proton affinity (kcal/mol)
COCNC(=[OH+])c1cccc(C(C)=O)c1,O,213.4
COCNC(=O)c1cccc(C(C)=[OH+])c1,O,203.4